Geometry (calculated, gas phase, Å, at the energy minimum)

25
C9H13NO2
N 0.5616 -1.2658 1.1685
C 1.0777 -0.9025 -0.1057
C 2.0575 -1.9344 -0.5734
H 0.2863 -2.2313 1.2394
O -0.0035 -0.7807 -1.0611
H -1.2888 1.2368 -3.2778
H 0.0439 1.4061 0.7790
C -1.4250 3.0705 2.3282
C 1.9430 -2.6375 -1.6959
C -1.3181 0.3812 -2.6131
H -0.9940 3.5911 1.4834
H 1.1063 -2.4970 -2.3637
H 1.5582 0.0721 -0.0333
C -0.4100 0.9301 1.6399
H -2.0334 3.6426 3.0120
C -0.0864 0.3709 -1.7592
H 2.8992 -2.0827 0.0912
C -1.2077 1.7626 2.5186
C -0.2314 -0.3789 1.8876
H -1.6530 1.2732 3.3789
H -0.7035 -0.8289 2.7521
H -2.1912 0.4463 -1.9658
H -1.3926 -0.5433 -3.1804
O 0.7140 1.2671 -1.6830
H 2.6908 -3.3677 -1.9664
SMILES: C=C/C=C/N[C@@H](C=C)OC(C)=O

24
C8H13NOS
H 1.6616 0.6741 -2.4842
H -1.1590 -1.8960 3.5203
C -1.3057 -1.3484 2.6013
C 2.4690 -0.6470 -3.8782
C 1.4934 -1.3705 -1.7392
H -2.4349 1.4104 2.5886
H 1.7061 -2.4028 -1.9821
H -2.8757 1.8098 0.8896
N 0.6294 0.1292 -0.0200
S -0.5436 2.0347 1.2754
C -0.5111 0.2374 0.8578
H 2.7058 -1.6670 -4.1510
H 0.6390 0.8904 -0.6877
C 0.9131 -1.1264 -0.5492
H 2.7317 0.1321 -4.5775
H -2.2539 -1.4685 2.0935
H 0.6746 -1.9494 0.1109
H -1.4672 0.0152 0.3648
H 0.6034 -0.4585 2.6076
C 1.8719 -0.3652 -2.7118
C -2.2715 2.0862 1.7514
H -2.4851 3.1096 2.0475
O -0.4394 2.7316 -0.0332
C -0.3518 -0.5609 2.1056
SMILES: C=C/C=C\N[C@@H](C=C)[S@](C)=O

31
C10H19NSi
H -0.7799 -1.8941 -0.2525
C -0.2710 1.6995 -1.8108
C 0.5599 -1.0512 -2.8964
H -0.3620 2.1750 -2.7884
C -0.7391 -0.8035 -0.1415
C -2.4104 -0.3138 -2.6730
H -2.9029 -0.7356 0.2433
C -1.9555 -0.3604 0.6178
C 0.8719 -1.1167 1.6715
H 3.4799 0.4201 4.3950
C 2.4274 0.5947 2.5715
H 0.3988 -2.0828 1.7930
H -1.0351 0.8456 2.0894
H 0.7677 0.4983 0.4580
H -2.8790 0.7497 2.1462
H -2.7332 -1.3560 -2.6540
H 0.2887 -2.1040 -2.9869
H 1.5332 -0.9970 -2.4088
C -1.9542 0.4612 1.6685
H -0.9341 2.2251 -1.1219
N 0.5324 -0.4807 0.4896
Si -0.7161 -0.1120 -1.9157
H 1.9303 -1.3272 3.4494
C 3.2695 1.0248 3.5228
C 1.7363 -0.6765 2.6078
H -3.1560 0.2799 -2.1436
H 2.2600 1.2424 1.7167
H -2.4044 0.0106 -3.7147
H 0.7573 1.8466 -1.4762
H 0.6592 -0.6454 -3.9042
H 3.7606 1.9833 3.4481
SMILES: C=C/C=C\N[C@@H](C=C)[Si](C)(C)C

28
C12H14N2
H -2.5082 2.7357 1.2509
C -0.8151 1.6436 0.5070
C 3.6764 0.4413 0.3733
C 1.2407 0.2862 -0.1532
H -0.8498 -1.3437 -0.3059
H -2.6883 -3.0713 -0.3603
C -0.1324 -0.4053 -2.0621
H -0.5759 0.5469 4.1315
C -1.8977 -2.0912 -2.0561
H 3.7358 -0.6311 0.5038
H 4.5808 1.0129 0.5218
H 1.5441 0.7067 -2.1532
N -1.6216 1.6848 2.7754
C 0.3007 0.3725 2.1794
H -1.9566 -1.9936 -3.1354
H 1.0845 -0.3007 2.5022
C -0.6282 0.8493 3.0935
H -0.9353 1.9721 -0.5150
C -2.7164 -2.9506 -1.4352
C -0.9166 -1.2635 -1.3839
C 0.2113 0.7748 0.8503
C -1.6965 2.0635 1.4981
C 2.5290 1.0326 0.0485
N 0.7967 0.4707 -1.5226
H 1.4204 -0.7788 0.0461
H -3.4284 -3.5453 -1.9868
H 2.4768 2.1091 -0.0739
H -0.2302 -0.3274 -3.1382
SMILES: C=C/C=C/N[C@@H](C=C)c1ccncc1